**Enthalpies of isomers (calculated, gas phase, 298.15 K)**

**C6H12F3NO3 (±1 kJ/mol)**

| isomer | enthalpy above the lowest of these (kJ/mol) |
| --- | --- |
| CN(C)[C@@H](O)[C@H](O)COC(F)(F)F | 0.3 |
| CN(C)[C@@H](O)[C@@H](O)COC(F)(F)F | 0.0 |

**C10H13N (±2 kJ/mol)**

| isomer | enthalpy above the lowest of these (kJ/mol) |
| --- | --- |
| C=CC/C=C(/CC#N)C1CC1 | 173.6 |
| C=CC[C@@H]1CCC=C1CC#N | 73.5 |
| Cc1ccc([C@@H]2N[C@H]2C)cc1 | 35.3 |
| Cc1cccc(/C=C/CN)c1 | 0.0 |

**C9H12N4 (±1 kJ/mol)**

| isomer | enthalpy above the lowest of these (kJ/mol) |
| --- | --- |
| C(=N/c1cncnc1)/[C@@H]1CCNC1 | 9.2 |
| C(=N\c1cncnc1)/[C@@H]1CCNC1 | 0.0 |

**C4H7NOS (±1.4 kJ/mol)**

| isomer | enthalpy above the lowest of these (kJ/mol) |
| --- | --- |
| S[N@@]1C[C@@H]1[C@@H]1CO1 | 252.6 |
| CS[C@@H]1N[C@H]1C=O | 108.2 |
| C/N=C(/C=O)CS | 54.8 |
| CS[C@@H]1CC(=O)N1 | 0.0 |

**C5H7F2NO2 (±0.8 kJ/mol)**

| isomer | enthalpy above the lowest of these (kJ/mol) |
| --- | --- |
| O=[N+]([O-])[C@@H]1CC[C@@H]1C(F)F | 7.0 |
| O=[N+]([O-])[C@@H]1CC[C@H]1C(F)F | 0.0 |

**C7H5F4N5O4S (±1.3 kJ/mol)**

| isomer | enthalpy above the lowest of these (kJ/mol) |
| --- | --- |
| O=CO/N=C(/NNC(=O)COC(F)(F)F)c1snnc1F | 4.7 |
| O=CO/N=C(\NNC(=O)COC(F)(F)F)c1snnc1F | 0.0 |

**C9H8O3S2 (±3 kJ/mol)**

| isomer | enthalpy above the lowest of these (kJ/mol) |
| --- | --- |
| CS(=O)(=O)c1ccc(-c2ccco2)s1 | 90.1 |
| CS(=O)(=O)c1cc2ccc(S)cc2o1 | 59.6 |
| COC(=O)C(=O)c1ccc(S)cc1S | 0.0 |

**C11H13NO2 (±1 kJ/mol)**

| isomer | enthalpy above the lowest of these (kJ/mol) |
| --- | --- |
| CC(=O)OC/C=N\Cc1ccccc1 | 18.3 |
| CC(=O)OC/C=N/Cc1ccccc1 | 0.0 |